## Computed geometry of Clc1ccc([SiH2]Cc2ccco2)cc1, C11H11ClOSi (gas phase, Å, at the energy minimum)

25
Clc1ccc([SiH2]Cc2ccco2)cc1 C11H11ClOSi
Cl 0.910 -2.099 -4.399
C 0.969 -1.063 -3.013
C 1.219 0.291 -3.186
C 1.261 1.114 -2.066
C 1.061 0.608 -0.777
Si 1.087 1.730 0.709
C -0.623 1.783 1.505
C -1.147 0.426 1.787
C -2.194 -0.292 1.305
C -2.112 -1.590 1.909
C -1.021 -1.562 2.710
O -0.414 -0.342 2.647
C 0.813 -0.766 -0.643
C 0.766 -1.603 -1.750
H 1.379 0.688 -4.177
H 1.457 2.170 -2.205
H 1.459 3.090 0.263
H 2.068 1.254 1.703
H -1.311 2.283 0.822
H -0.576 2.380 2.419
H -2.928 0.059 0.603
H -2.778 -2.422 1.770
H -0.566 -2.279 3.368
H 0.651 -1.198 0.337
H 0.573 -2.660 -1.641

Rotational constants (GHz): 0.939, 0.309, 0.251